**Conformers, calculated (gas phase, atoms numbered as in the SMILES, hydrogens last, ±0.4 kJ/mol)**

CS[C@H]1N[C@@H](OC(F)(F)F)[C@H](O)[C@@H]1COc1n[nH]nc1CCO:

conformer: shape, ΔE (kJ/mol)
- 1: C1-S2-C3-N4 89°; N4-C5-O6-C7 -143°; C5-O6-C7-F8 64°; C5-C11-O12-H31 73°; C11-C13-C14-O15 -175°, 0.00
- 2: C1-S2-C3-N4 77°; N4-C5-O6-C7 -143°; C5-O6-C7-F8 -177°; C5-C11-O12-H31 169°; C11-C13-C14-O15 55°; hydrogen bond O23-H···N19 2.15 Å, 0.96
- 3: C1-S2-C3-N4 -69°; N4-C5-O6-C7 -145°; C5-O6-C7-F8 64°; C5-C11-O12-H31 -44°; C11-C13-C14-O15 67°, 4.36
- 4: C1-S2-C3-N4 157°; N4-C5-O6-C7 -145°; C5-O6-C7-F8 -57°; C5-C11-O12-H31 -44°; C11-C13-C14-O15 65°, 9.72
- 5: C1-S2-C3-N4 57°; N4-C5-O6-C7 -144°; C5-O6-C7-F8 -176°; C5-C11-O12-H31 78°; C11-C13-C14-O15 169°; hydrogen bond O23-H···N19 2.14 Å, 13.25

CS[C@H]1N[C@H]1[P@](C)CF:

- 1: C1-S2-C3-N4 84°; N4-C5-P6-C7 -104°; C5-P6-C8-F9 50°, 0.00
- 2: C1-S2-C3-N4 84°; N4-C5-P6-C7 -99°; C5-P6-C8-F9 50°, 0.15
- 3: C1-S2-C3-N4 71°; N4-C5-P6-C7 -100°; C5-P6-C8-F9 50°, 6.04
- 4: C1-S2-C3-N4 -179°; N4-C5-P6-C7 -112°; C5-P6-C8-F9 45°, 6.74
- 5: C1-S2-C3-N4 83°; N4-C5-P6-C7 -106°; C5-P6-C8-F9 171°, 7.88

CS[C@H]1N[C@H]1[P@@](C)CF:

- 1: C1-S2-C3-N4 82°; N4-C5-P6-C7 156°; C5-P6-C8-F9 -53°, 0.00
- 2: C1-S2-C3-N4 69°; N4-C5-P6-C7 166°; C5-P6-C8-F9 -50°, 5.26
- 3: C1-S2-C3-N4 74°; N4-C5-P6-C7 -91°; C5-P6-C8-F9 -51°, 6.39
- 4: C1-S2-C3-N4 -178°; N4-C5-P6-C7 154°; C5-P6-C8-F9 -54°, 6.39
- 5: C1-S2-C3-N4 84°; N4-C5-P6-C7 164°; C5-P6-C8-F9 -176°, 8.22

CS[C@H]1N[C@@H]1[P@](C)CF:

- 1: C1-S2-C3-N4 72°; N4-C5-P6-C7 -164°; C5-P6-C8-F9 53°, 0.00
- 2: C1-S2-C3-N4 -144°; N4-C5-P6-C7 -177°; C5-P6-C8-F9 51°, 1.67
- 3: C1-S2-C3-N4 -151°; N4-C5-P6-C7 -164°; C5-P6-C8-F9 54°, 3.08
- 4: C1-S2-C3-N4 -147°; N4-C5-P6-C7 -50°; C5-P6-C8-F9 54°, 3.33
- 5: C1-S2-C3-N4 71°; N4-C5-P6-C7 -167°; C5-P6-C8-F9 176°, 6.72

CS[C@H]1N[C@@H]2C[C@]2(NCC(F)(F)F)N1:

- 1: C1-S2-C3-N4 180°; C6-C7-N8-C9 157°; C7-N8-C9-C10 -172°; N8-C9-C10-F11 -175°, 0.00
- 2: C1-S2-C3-N4 76°; C6-C7-N8-C9 -66°; C7-N8-C9-C10 -70°; N8-C9-C10-F11 -52°, 5.32
- 3: C1-S2-C3-N4 76°; C6-C7-N8-C9 154°; C7-N8-C9-C10 -166°; N8-C9-C10-F11 -57°, 5.84
- 4: C1-S2-C3-N4 -70°; C6-C7-N8-C9 -67°; C7-N8-C9-C10 -72°; N8-C9-C10-F11 -52°, 6.43
- 5: C1-S2-C3-N4 -68°; C6-C7-N8-C9 164°; C7-N8-C9-C10 -84°; N8-C9-C10-F11 -175°, 7.05

CS[C@H]1N[C@H]2CCCC[C@H](O)[C@H]2CCS1:

- 1: C1-S2-C3-N4 54°; C9-C10-O11-H31 54°, 0.00
- 2: C1-S2-C3-N4 -65°; C9-C10-O11-H31 -68°, 0.54
- 3: C1-S2-C3-N4 -65°; C9-C10-O11-H31 62°, 0.57
- 4: C1-S2-C3-N4 177°; C9-C10-O11-H31 -59°, 4.01
- 5: C1-S2-C3-N4 64°; C9-C10-O11-H31 50°, 5.50